Computed forces (±0.009 eV/Å), one bond to hydrogen stretched or pressed. Atoms in the order of the SMILES, hydrogens last

| molecule | bond | relaxed length (Å) | length (Å) | force on H, away from its neighbour (eV/Å) | energy above the relaxed shape (eV) |
| --- | --- | --- | --- | --- | --- |
| C=C(/C=C/c1ccc(Cl)cc1)c1ccc(F)cc1 | C11–H26 | 1.081 | 1.405 | -4.779 | 1.043 |